Calculated electron affinities of radicals (gas phase, 298.15 K, ±0.6 kcal/mol)

{"radical": "C#Cc1ccc2c([O])c[nH]c2c1", "anion": "C#Cc1ccc2c([O-])c[nH]c2c1", "electron_affinity_kcal_per_mol": 41.1}
{"radical": "C#Cc1ccc2c(NC([CH2])=O)c[nH]c2c1", "anion": "C#Cc1ccc2c(NC([CH2-])=O)c[nH]c2c1", "electron_affinity_kcal_per_mol": 42.9}
{"radical": "C#Cc1ccc2c(OC([CH2])=O)c[nH]c2c1", "anion": "C#Cc1ccc2c(OC([CH2-])=O)c[nH]c2c1", "electron_affinity_kcal_per_mol": 50.3}
{"radical": "C#Cc1ccc2c(c1)[N]C=C2OC", "anion": "C#Cc1ccc2c(OC)c[n-]c2c1", "electron_affinity_kcal_per_mol": 53.2}
{"radical": "C#Cc1ccc2c([N]C(C)=O)c[nH]c2c1", "anion": "C#Cc1ccc2c([N-]C(C)=O)c[nH]c2c1", "electron_affinity_kcal_per_mol": 57.1}
{"radical": "C#Cc1ccc2c(c1)[N]C=C2NC(C)=O", "anion": "C#Cc1ccc2c(NC(C)=O)c[n-]c2c1", "electron_affinity_kcal_per_mol": 63.8}
{"radical": "C#Cc1ccc2c(c1)[N]C=C2OC(C)=O", "anion": "C#Cc1ccc2c(OC(C)=O)c[n-]c2c1", "electron_affinity_kcal_per_mol": 64.1}
{"radical": "[C]#Cc1ccc2c(OC)c[nH]c2c1", "anion": "[C-]#Cc1ccc2c(OC)c[nH]c2c1", "electron_affinity_kcal_per_mol": 68.2}
{"radical": "[C]#Cc1ccc2c(OC(C)=O)c[nH]c2c1", "anion": "[C-]#Cc1ccc2c(OC(C)=O)c[nH]c2c1", "electron_affinity_kcal_per_mol": 70.6}
{"radical": "[C]#Cc1ccc2c(NC(C)=O)c[nH]c2c1", "anion": "[C-]#Cc1ccc2c(NC(C)=O)c[nH]c2c1", "electron_affinity_kcal_per_mol": 71.5}